Bond lengths and angles (computed, gas phase, atoms numbered as in the SMILES, hydrogens last):

O/N=C/c1cccc(CCc2ccc[nH]2)c1

| bond | length (Å) |
| --- | --- |
| O1-N2 | 1.399 |
| N2=C3 | 1.277 |
| C3-C4 | 1.464 |
| C4:C5 | 1.399 |
| C5:C6 | 1.386 |
| C6:C7 | 1.395 |
| C7:C8 | 1.393 |
| C8-C9 | 1.502 |
| C9-C10 | 1.541 |
| C10-C11 | 1.491 |
| C11:C12 | 1.376 |
| C12:C13 | 1.423 |
| C13:C14 | 1.373 |
| C14:N15 | 1.370 |
| C8:C16 | 1.395 |
| C16:C4 | 1.394 |
| N15:C11 | 1.371 |

| angle | value (degrees) |
| --- | --- |
| O1-N2-C3 | 110.4 |
| N2-C3-C4 | 120.9 |
| C3-C4-C5 | 122.1 |
| C3-C4-C16 | 118.5 |
| C5-C4-C16 | 119.4 |
| C4-C5-C6 | 119.6 |
| C5-C6-C7 | 120.4 |
| C6-C7-C8 | 120.7 |
| C7-C8-C9 | 120.8 |
| C7-C8-C16 | 118.5 |
| C9-C8-C16 | 120.6 |
| C8-C9-C10 | 111.9 |
| C9-C10-C11 | 113.2 |
| C10-C11-C12 | 130.8 |

O/N=C\c1cccc(CCc2ccc[nH]2)c1

| bond | length (Å) |
| --- | --- |
| O1-N2 | 1.399 |
| N2=C3 | 1.282 |
| C3-C4 | 1.467 |
| C4:C5 | 1.402 |
| C5:C6 | 1.390 |
| C6:C7 | 1.390 |
| C7:C8 | 1.395 |
| C8-C9 | 1.502 |
| C9-C10 | 1.541 |
| C10-C11 | 1.491 |
| C11:C12 | 1.376 |
| C12:C13 | 1.423 |
| C13:C14 | 1.373 |
| C14:N15 | 1.370 |
| C8:C16 | 1.391 |
| C16:C4 | 1.401 |
| N15:C11 | 1.371 |

| angle | value (degrees) |
| --- | --- |
| O1-N2-C3 | 113.5 |
| N2-C3-C4 | 133.0 |
| C3-C4-C5 | 125.8 |
| C3-C4-C16 | 115.5 |
| C5-C4-C16 | 118.7 |
| C4-C5-C6 | 119.6 |
| C5-C6-C7 | 120.9 |
| C6-C7-C8 | 120.5 |
| C7-C8-C9 | 120.8 |
| C7-C8-C16 | 118.3 |
| C9-C8-C16 | 120.8 |
| C8-C9-C10 | 111.8 |
| C9-C10-C11 | 113.1 |
| C10-C11-C12 | 130.7 |

N=C(Cc1ccncc1)OCOc1ccccc1

| bond | length (Å) |
| --- | --- |
| N1=C2 | 1.269 |
| C2-C3 | 1.508 |
| C3-C4 | 1.508 |
| C4:C5 | 1.391 |
| C5:C6 | 1.389 |
| C6:N7 | 1.336 |
| N7:C8 | 1.335 |
| C8:C9 | 1.390 |
| C2-O10 | 1.344 |
| O10-C11 | 1.430 |
| C11-O12 | 1.382 |
| O12-C13 | 1.375 |
| C13:C14 | 1.393 |
| C14:C15 | 1.386 |
| C15:C16 | 1.393 |
| C16:C17 | 1.387 |
| C17:C18 | 1.394 |
| C9:C4 | 1.391 |
| C18:C13 | 1.390 |

| angle | value (degrees) |
| --- | --- |
| N1-C2-C3 | 128.8 |
| N1-C2-O10 | 120.9 |
| C3-C2-O10 | 110.3 |
| C2-C3-C4 | 110.5 |
| C3-C4-C5 | 121.5 |
| C3-C4-C9 | 121.0 |
| C5-C4-C9 | 117.4 |
| C4-C5-C6 | 119.0 |
| C5-C6-N7 | 123.9 |
| C6-N7-C8 | 116.6 |
| N7-C8-C9 | 123.8 |
| C8-C9-C4 | 119.2 |
| C2-O10-C11 | 115.5 |
| O10-C11-O12 | 107.5 |